Computed conformers of CCO[C@H]1Cc2ncccc2C[C@H](S)[C@H]1Oc1ncn[nH]1 (gas phase, atoms numbered as in the SMILES, hydrogens last, from a machine-learned potential, ±0.4 kJ/mol):

conformer,shape,relative energy (kJ/mol)
1,C1-C2-O3-C4 -179°; C2-O3-C4-C5 72°; C12-C13-S14-H36 -51°; C13-C15-O16-C17 -149°; C15-O16-C17-N18 -2°,0.00
2,C1-C2-O3-C4 179°; C2-O3-C4-C5 81°; C12-C13-S14-H36 -50°; C13-C15-O16-C17 -130°; C15-O16-C17-N18 131°; hydrogen bond N21-H···O3 2.00 Å,1.14
3,C1-C2-O3-C4 -70°; C2-O3-C4-C5 107°; C12-C13-S14-H36 156°; C13-C15-O16-C17 -84°; C15-O16-C17-N18 11°,4.36
4,C1-C2-O3-C4 -69°; C2-O3-C4-C5 107°; C12-C13-S14-H36 -178°; C13-C15-O16-C17 -155°; C15-O16-C17-N18 0°,4.64
5,C1-C2-O3-C4 -69°; C2-O3-C4-C5 108°; C12-C13-S14-H36 -49°; C13-C15-O16-C17 -149°; C15-O16-C17-N18 -4°,8.04